Computed effects of one substituent (gas phase, 298.15 K, from a machine-learned potential, ±0.02 eV)

**Bond dissociation enthalpy**

| substituent | molecule | product | bond dissociation enthalpy (eV) |
| --- | --- | --- | --- |
| ethynyl | C#CCOc1cccc(C#N)c1 | C#C[CH2] + N#Cc1cccc([O])c1 | 2.398 |
| formyl | N#Cc1cccc(OCC=O)c1 | N#Cc1cccc([O])c1 + [CH2]C=O | 2.580 |
| methylthio | CSCOc1cccc(C#N)c1 | [CH2]SC + N#Cc1cccc([O])c1 | 2.688 |
| methyl | CCOc1cccc(C#N)c1 | [CH2]C + N#Cc1cccc([O])c1 | 3.053 |
| hydroxymethyl | N#Cc1cccc(OCCO)c1 | N#Cc1cccc([O])c1 + [CH2]CO | 3.082 |
| acetoxy | CC(=O)OCOc1cccc(C#N)c1 | [CH2]OC(C)=O + N#Cc1cccc([O])c1 | 3.110 |
| tert-butyl | CC(C)(C)COc1cccc(C#N)c1 | [CH2]C(C)(C)C + N#Cc1cccc([O])c1 | 3.112 |
| fluoro | N#Cc1cccc(OCF)c1 | N#Cc1cccc([O])c1 + [CH2]F | 3.283 |

**Deprotonation enthalpy**

| substituent | molecule | product | deprotonation enthalpy (eV) |
| --- | --- | --- | --- |
| bromo | Nc1ccc2c(Br)c[nH]c2c1 | Nc1ccc2c(Br)c[n-]c2c1 | 14.900 |
| mercapto | Nc1ccc2c(S)c[nH]c2c1 | Nc1ccc2c(S)c[n-]c2c1 | 14.948 |
| phenyl | Nc1ccc2c(-c3ccccc3)c[nH]c2c1 | Nc1ccc2c(-c3ccccc3)c[n-]c2c1 | 14.954 |
| methylthio | CSc1c[nH]c2cc(N)ccc12 | CSc1c[n-]c2cc(N)ccc12 | 14.962 |
| vinyl | C=Cc1c[nH]c2cc(N)ccc12 | C=Cc1c[n-]c2cc(N)ccc12 | 14.985 |
| aminomethyl | NCc1c[nH]c2cc(N)ccc12 | NCc1c[n-]c2cc(N)ccc12 | 15.137 |
| isopropyl | CC(C)c1c[nH]c2cc(N)ccc12 | CC(C)c1c[n-]c2cc(N)ccc12 | 15.247 |
| ethyl | CCc1c[nH]c2cc(N)ccc12 | CCc1c[n-]c2cc(N)ccc12 | 15.273 |

**Proton affinity**

| substituent | molecule | product | proton affinity (eV) |
| --- | --- | --- | --- |
| formyl | CN(C)c1ccc(C=O)nn1 | CN(C)c1ccc(C=O)n[nH+]1 | 9.816 |
| hydroxy | CN(C)c1ccc(O)nn1 | CN(C)c1ccc(O)n[nH+]1 | 10.093 |
| hydroxymethyl | CN(C)c1ccc(CO)nn1 | CN(C)c1ccc(CO)n[nH+]1 | 10.138 |
| vinyl | C=Cc1ccc(N(C)C)nn1 | C=Cc1ccc(N(C)C)[nH+]n1 | 10.201 |
| methylthio | CSc1ccc(N(C)C)nn1 | CSc1ccc(N(C)C)[nH+]n1 | 10.223 |
| methyl | Cc1ccc(N(C)C)nn1 | Cc1ccc(N(C)C)[nH+]n1 | 10.256 |
| ethyl | CCc1ccc(N(C)C)nn1 | CCc1ccc(N(C)C)[nH+]n1 | 10.279 |
| benzyl | CN(C)c1ccc(Cc2ccccc2)nn1 | CN(C)c1ccc(Cc2ccccc2)n[nH+]1 | 10.303 |